## Enthalpies of isomers, computed (gas phase, 298.15 K)

### C11H14N2O3 (±1.1 kJ/mol)

isomer: ΔH relative to the lowest isomer listed (kJ/mol)
O=C[C@@H]1NCC[C@]1(O)OCc1ccncc1: 2.9
O=C[C@@H]1NCC[C@@]1(O)OCc1ccncc1: 0.0

### C16H14N2O4S (±4 kJ/mol)

C=Cc1cc([N+](=O)[O-])cc(Oc2cccc(C(N)=O)c2)c1SC: 102.4
O=C(O)c1ccc(Oc2conn2)cc1CCCc1cccs1: 0.0
C=C[C@@H]1[C@@H](C(=O)O)[C@]1(CC(=O)c1ccccc1)Sc1cnno1: 79.4
O=C(CNS(=O)(=O)[C@@H]1CN1C#Cc1ccccc1)c1ccoc1: 229.3

### C3H3N3O2 (±1.5 kJ/mol)

O=C(O)n1cncn1: 0.0
O=C(O)c1nc[nH]n1: 7.5
NC(=O)c1conn1: 137.6
O=C(O)c1nnc[nH]1: 13.6
NC(=O)c1ncno1: 91.0